Calculated effects of one substituent (isolated molecules, 298.15 K, ±2 kJ/mol):

**Bond dissociation enthalpy**

substituent: molecule; product; bond dissociation enthalpy (kJ/mol)
carbamoyl: NC(=O)c1cccc(Cc2ccccc2)c1; NC(=O)c1[c]c(Cc2ccccc2)ccc1 + [H]; 464.9
tert-butyl: CC(C)(C)c1cccc(Cc2ccccc2)c1; CC(C)(C)c1[c]c(Cc2ccccc2)ccc1 + [H]; 466.1
vinyl: C=Cc1cccc(Cc2ccccc2)c1; C=Cc1[c]c(Cc2ccccc2)ccc1 + [H]; 469.0
acetyl: CC(=O)c1cccc(Cc2ccccc2)c1; CC(=O)c1[c]c(Cc2ccccc2)ccc1 + [H]; 469.1
aminomethyl: NCc1cccc(Cc2ccccc2)c1; NCc1[c]c(Cc2ccccc2)ccc1 + [H]; 470.7
H: c1ccc(Cc2ccccc2)cc1; [c]1ccccc1Cc1ccccc1 + [H]; 471.0
methoxy: COc1cccc(Cc2ccccc2)c1; COc1[c]c(Cc2ccccc2)ccc1 + [H]; 472.5
hydroxymethyl: OCc1cccc(Cc2ccccc2)c1; OCc1[c]c(Cc2ccccc2)ccc1 + [H]; 473.2
acetoxy: CC(=O)Oc1cccc(Cc2ccccc2)c1; CC(=O)Oc1[c]c(Cc2ccccc2)ccc1 + [H]; 474.1
acetamido: CC(=O)Nc1cccc(Cc2ccccc2)c1; CC(=O)Nc1[c]c(Cc2ccccc2)ccc1 + [H]; 474.1
amino: Nc1cccc(Cc2ccccc2)c1; Nc1[c]c(Cc2ccccc2)ccc1 + [H]; 474.3
formyl: O=Cc1cccc(Cc2ccccc2)c1; O=Cc1[c]c(Cc2ccccc2)ccc1 + [H]; 474.8
methoxycarbonyl: COC(=O)c1cccc(Cc2ccccc2)c1; COC(=O)c1[c]c(Cc2ccccc2)ccc1 + [H]; 475.5
ethynyl: C#Cc1cccc(Cc2ccccc2)c1; C#Cc1[c]c(Cc2ccccc2)ccc1 + [H]; 476.3
bromo: Brc1cccc(Cc2ccccc2)c1; Brc1[c]c(Cc2ccccc2)ccc1 + [H]; 476.6
trifluoromethyl: FC(F)(F)c1cccc(Cc2ccccc2)c1; FC(F)(F)c1[c]c(Cc2ccccc2)ccc1 + [H]; 476.8
cyano: N#Cc1cccc(Cc2ccccc2)c1; N#Cc1[c]c(Cc2ccccc2)ccc1 + [H]; 478.3
methylsulfonyl: CS(=O)(=O)c1cccc(Cc2ccccc2)c1; CS(=O)(=O)c1[c]c(Cc2ccccc2)ccc1 + [H]; 478.4
fluoro: Fc1cccc(Cc2ccccc2)c1; Fc1[c]c(Cc2ccccc2)ccc1 + [H]; 481.7
nitro: O=[N+]([O-])c1cccc(Cc2ccccc2)c1; O=[N+]([O-])c1[c]c(Cc2ccccc2)ccc1 + [H]; 482.6

**Deprotonation enthalpy**

substituent: molecule; product; deprotonation enthalpy (kJ/mol)
nitro: O=C1CCC([N+](=O)[O-])CC1; O=C1CC[C-]([N+](=O)[O-])CC1; 1458.4
formyl: O=CC1CCC(=O)CC1; O=C[C-]1CCC(=O)CC1; 1482.8
acetyl: CC(=O)C1CCC(=O)CC1; CC(=O)[C-]1CCC(=O)CC1; 1502.7
carboxy: O=C1CCC(C(=O)O)CC1; O=C1CC[C-](C(=O)O)CC1; 1504.0
methylsulfonyl: CS(=O)(=O)C1CCC(=O)CC1; CS(=O)(=O)[C-]1CCC(=O)CC1; 1506.2
methoxycarbonyl: COC(=O)C1CCC(=O)CC1; COC(=O)[C-]1CCC(=O)CC1; 1517.4
cyano: N#CC1CCC(=O)CC1; N#C[C-]1CCC(=O)CC1; 1530.5
carbamoyl: NC(=O)C1CCC(=O)CC1; NC(=O)[C-]1CCC(=O)CC1; 1531.1